Calculated interaction energies (isolated molecules, molecules kept rigid in the shapes that they have in contact, zero with the same shapes far apart, ±0.4 kJ/mol)

[SiH3]/C=C/P and OC=O, Si···O:

distance (Å): energy (kJ/mol)
3.38: -10.8
3.58: -16.8
3.78: -18.3
3.98: -17.4
4.18: -15.5
4.48: -12.1
4.78: -9.1
5.28: -5.4
5.78: -3.1
6.78: -1.0
7.78: -0.3
9.78: 0.0

OC[C@@H](O)Br and trimethylamine, CN(C)C, H···N:

1.31: -20.7
1.51: -56.1
1.71: -63.7
1.91: -59.6
2.11: -51.5
2.41: -38.6
2.71: -28.0
3.21: -16.2
3.71: -9.7
4.71: -4.0
5.71: -1.9
7.71: -0.6

methanethiol, CS and glyoxal, O=CC=O, S···C:

2.79: -9.2
2.99: -17.2
3.19: -19.0
3.39: -18.0
3.59: -15.8
3.89: -12.0
4.19: -8.8
4.69: -5.2
5.19: -3.0
6.19: -1.1
7.19: -0.4
9.19: -0.1

guanidinium, NC(N)=[NH2+] and chloroform, ClC(Cl)Cl, H···Cl:

2.08: -26.2
2.28: -38.6
2.48: -41.5
2.68: -39.9
2.88: -36.7
3.18: -31.0
3.48: -25.8
3.98: -19.0
4.48: -14.3
5.48: -8.6
6.48: -5.4
8.48: -2.9

O=C(Cl)CO and pyrrole, c1cc[nH]c1, C···N:

2.68: -18.5
2.88: -34.5
3.08: -38.2
3.28: -36.2
3.48: -32.0
3.78: -25.1
4.08: -19.1
4.58: -12.1
5.08: -7.9
6.08: -3.7
7.08: -2.0
9.08: -0.7

C/C=C/C=C/O and ethanol, CCO, H···O:

1.41: -8.7
1.61: -30.9
1.81: -35.5
2.01: -33.1
2.21: -28.4
2.51: -21.3
2.81: -15.6
3.31: -9.5
3.81: -6.0
4.81: -2.8
5.81: -1.4
7.81: -0.6